Conformers of N[C@@H](C=O)CO, calculated (gas phase, atoms numbered as in the SMILES, hydrogens last, ±0.004 eV)

| conformer | shape | ΔE (eV) |
| --- | --- | --- |
| 1 | H7-N1-C2-C3 145°; N1-C2-C3-O4 -14°; N1-C2-C5-O6 -56°; C2-C5-O6-H13 45°; hydrogen bond O6-H···N1 2.26 Å | 0.000 |
| 2 | H7-N1-C2-C3 -34°; N1-C2-C3-O4 9°; N1-C2-C5-O6 57°; C2-C5-O6-H13 -44°; hydrogen bond O6-H···N1 2.25 Å | 0.031 |
| 3 | H7-N1-C2-C3 -84°; N1-C2-C3-O4 128°; N1-C2-C5-O6 -57°; C2-C5-O6-H13 -73°; hydrogen bond O6-H···O4 2.25 Å | 0.046 |
| 4 | H7-N1-C2-C3 -73°; N1-C2-C3-O4 -11°; N1-C2-C5-O6 -65°; C2-C5-O6-H13 172° | 0.106 |